# Bond lengths and angles of O=C(NNC1CCCC1)[C@@H]1CCCC[C@H]2NSC[C@@H]21 (computed, isolated molecules, atoms numbered as in the SMILES, hydrogens last)

bond     length (Å)
O1=C2    1.222
C2-N3    1.359
N3-N4    1.406
N4-C5    1.465
C5-C6    1.526
C6-C7    1.545
C7-C8    1.546
C8-C9    1.528
C2-C10   1.519
C10-C11  1.534
C11-C12  1.534
C12-C13  1.527
C13-C14  1.527
C14-C15  1.521
C15-N16  1.465
N16-S17  1.733
S17-C18  1.835
C18-C19  1.528
C9-C5    1.521
C19-C10  1.547
C19-C15  1.534

angle       value (degrees)
O1-C2-N3    121.5
O1-C2-C10   121.5
N3-C2-C10   117.0
C2-N3-N4    120.0
N3-N4-C5    110.6
N4-C5-C6    110.6
N4-C5-C9    113.2
C6-C5-C9    103.2
C5-C6-C7    105.1
C6-C7-C8    105.8
C7-C8-C9    104.7
C8-C9-C5    102.5
C2-C10-C11  115.7
C2-C10-C19  108.3